# Calculated reaction energies (gas phase, 298.15 K, machine-learned potential, ±0.6 kcal/mol)

reaction: type | reaction enthalpy (kcal/mol) | ΔG (kcal/mol)
- C=CC(CC(C)=O)OC=N + hydrogen ([H][H]) -> C=CC(CC(C)=O)OCN: hydrogenation of the C=N bond | -16.4 | -9.1
- C=CC(CC(C)=O)OC=N + hydrogen bromide (Br) -> CC(=O)CC(CCBr)OC=N: addition of hydrogen bromide to the C=C bond | -19.2 | -8.6